## Reaction enthalpies from bond strengths (computed, gas phase, 298.15 K, bond dissociation enthalpies in kJ/mol, ±1.8 kJ/mol)

OCCCCl + hydrogen sulfide (S) -> OCCC(S)Cl + hydrogen ([H][H]); broken C-H in OCCCCl 411.2, S-H in hydrogen sulfide (S) 380.5; formed C-S in OCCC(S)Cl 299.5, H-H in hydrogen ([H][H]) 435.4; ΔH 791.7 - 734.9 = 56.8 kJ/mol